Conformers, calculated (gas phase, atoms numbered as in the SMILES, hydrogens last, machine-learned potential, ±0.1 kcal/mol)

Nc1ccc(C/C(F)=N/O)cc1:

| conformer | shape | energy above the lowest (kcal/mol) |
| --- | --- | --- |
| 1 | H13-N1-C2-C3 156°; C4-C5-C6-C7 -107°; C5-C6-C7-F8 65°; C7-N9-O10-H19 179° | 0.00 |
| 2 | H13-N1-C2-C3 27°; C4-C5-C6-C7 -83°; C5-C6-C7-F8 -64°; C7-N9-O10-H19 -180° | 0.03 |
| 3 | H13-N1-C2-C3 -26°; C4-C5-C6-C7 -115°; C5-C6-C7-F8 67°; C7-N9-O10-H19 0° | 1.68 |
| 4 | H13-N1-C2-C3 157°; C4-C5-C6-C7 -78°; C5-C6-C7-F8 -65°; C7-N9-O10-H19 1° | 1.68 |

Nc1ccc(C/C=N/O)cc1:

| conformer | shape | energy above the lowest (kcal/mol) |
| --- | --- | --- |
| 1 | H12-N1-C2-C3 -27°; C4-C5-C6-C7 60°; C5-C6-C7-N8 -116°; C7-N8-O9-H19 179° | 0.00 |
| 2 | H12-N1-C2-C3 -28°; C4-C5-C6-C7 -74°; C5-C6-C7-N8 119°; C7-N8-O9-H19 180° | 0.12 |
| 3 | H12-N1-C2-C3 156°; C4-C5-C6-C7 -89°; C5-C6-C7-N8 -1°; C7-N8-O9-H19 180° | 1.80 |

O=C(O)/C(CF)=N/O:

| conformer | shape | energy above the lowest (kcal/mol) |
| --- | --- | --- |
| 1 | O1-C2-O3-H9 180°; O1-C2-C4-C5 2°; C2-C4-C5-F6 105°; C4-N7-O8-H12 -179°; hydrogen bond O3-H···N7 2.05 Å | 0.00 |
| 2 | O1-C2-O3-H9 0°; O1-C2-C4-C5 3°; C2-C4-C5-F6 98°; C4-N7-O8-H12 -180° | 0.81 |
| 3 | O1-C2-O3-H9 -179°; O1-C2-C4-C5 0°; C2-C4-C5-F6 -158°; C4-N7-O8-H12 -8°; hydrogen bond O3-H···N7 2.02 Å | 1.85 |
| 4 | O1-C2-O3-H9 -1°; O1-C2-C4-C5 153°; C2-C4-C5-F6 -52°; C4-N7-O8-H12 -179° | 2.29 |

O=C(O)/C(CF)=N\O:

| conformer | shape | energy above the lowest (kcal/mol) |
| --- | --- | --- |
| 1 | O1-C2-O3-H9 -169°; O1-C2-C4-C5 -166°; C2-C4-C5-F6 -53°; C4-N7-O8-H12 -4°; hydrogen bond O8-H···O1 1.70 Å | 0.00 |
| 2 | O1-C2-O3-H9 -173°; O1-C2-C4-C5 -17°; C2-C4-C5-F6 -70°; C4-N7-O8-H12 176°; hydrogen bond O3-H···O8 1.79 Å | 0.47 |
| 3 | O1-C2-O3-H9 180°; O1-C2-C4-C5 0°; C2-C4-C5-F6 180°; C4-N7-O8-H12 -180°; hydrogen bond O3-H···O8 1.74 Å | 0.89 |
| 4 | O1-C2-O3-H9 -1°; O1-C2-C4-C5 -53°; C2-C4-C5-F6 -63°; C4-N7-O8-H12 -180° | 0.94 |
| 5 | O1-C2-O3-H9 -1°; O1-C2-C4-C5 134°; C2-C4-C5-F6 -57°; C4-N7-O8-H12 -179° | 1.67 |

O=C(O)/C(CO)=N/O:

| conformer | shape | energy above the lowest (kcal/mol) |
| --- | --- | --- |
| 1 | O1-C2-O3-H9 179°; O1-C2-C4-C5 2°; C2-C4-C5-O6 52°; C4-C5-O6-H12 -61°; C4-N7-O8-H13 178°; hydrogen bond O3-H···N7 2.04 Å; hydrogen bond O6-H···O1 2.10 Å | 0.00 |
| 2 | O1-C2-O3-H9 -180°; O1-C2-C4-C5 -2°; C2-C4-C5-O6 -120°; C4-C5-O6-H12 -64°; C4-N7-O8-H13 180°; hydrogen bond O3-H···N7 2.04 Å; hydrogen bond O6-H···O8 2.17 Å | 1.53 |
| 3 | O1-C2-O3-H9 0°; O1-C2-C4-C5 -5°; C2-C4-C5-O6 -49°; C4-C5-O6-H12 62°; C4-N7-O8-H13 -178°; hydrogen bond O6-H···O1 2.09 Å | 1.54 |
| 4 | O1-C2-O3-H9 180°; O1-C2-C4-C5 2°; C2-C4-C5-O6 -146°; C4-C5-O6-H12 76°; C4-N7-O8-H13 -13°; hydrogen bond O3-H···N7 2.01 Å; hydrogen bond O8-H···O6 1.81 Å | 2.82 |
| 5 | O1-C2-O3-H9 180°; O1-C2-C4-C5 0°; C2-C4-C5-O6 -180°; C4-C5-O6-H12 -179°; C4-N7-O8-H13 0°; hydrogen bond O3-H···N7 2.00 Å; hydrogen bond O8-H···O6 1.75 Å | 3.44 |

O=C(O)/C(CO)=N\O:

| conformer | shape | energy above the lowest (kcal/mol) |
| --- | --- | --- |
| 1 | O1-C2-O3-H9 -170°; O1-C2-C4-C5 -166°; C2-C4-C5-O6 -51°; C4-C5-O6-H12 -72°; C4-N7-O8-H13 -5°; hydrogen bond O3-H···O6 1.81 Å; hydrogen bond O8-H···O1 1.71 Å | 0.00 |
| 2 | O1-C2-O3-H9 -180°; O1-C2-C4-C5 0°; C2-C4-C5-O6 -61°; C4-C5-O6-H12 68°; C4-N7-O8-H13 179°; hydrogen bond O3-H···O8 1.73 Å; hydrogen bond O6-H···O1 2.17 Å | 0.08 |
| 3 | O1-C2-O3-H9 179°; O1-C2-C4-C5 1°; C2-C4-C5-O6 178°; C4-C5-O6-H12 6°; C4-N7-O8-H13 -179°; hydrogen bond O3-H···O8 1.75 Å; hydrogen bond O6-H···N7 2.06 Å | 2.03 |
| 4 | O1-C2-O3-H9 1°; O1-C2-C4-C5 5°; C2-C4-C5-O6 -62°; C4-C5-O6-H12 66°; C4-N7-O8-H13 179°; hydrogen bond O6-H···O1 2.16 Å | 2.82 |
| 5 | O1-C2-O3-H9 0°; O1-C2-C4-C5 112°; C2-C4-C5-O6 -51°; C4-C5-O6-H12 -63°; C4-N7-O8-H13 -180° | 3.97 |